## Conformers of C=CCC(C)(C)[C@H]1CC[C@](S)([P@@](C)CCO)CN1 (calculated, isolated molecules, atoms numbered as in the SMILES, hydrogens last, ±0.004 eV)

conformer: shape, ΔE (eV)
1: C1-C2-C3-C4 -114°; C2-C3-C4-C5 -64°; C3-C4-C7-C8 168°; C9-C10-S11-H35 177°; C9-C10-P12-C13 63°; C4 on C7 equatorial; S11 on C10 axial; P12 on C10 equatorial, 0.000
2: C1-C2-C3-C4 -126°; C2-C3-C4-C5 -66°; C3-C4-C7-C8 53°; C9-C10-S11-H35 176°; C9-C10-P12-C13 64°; C4 on C7 equatorial; S11 on C10 axial; P12 on C10 equatorial, 0.027
3: C1-C2-C3-C4 -106°; C2-C3-C4-C5 -173°; C3-C4-C7-C8 -178°; C9-C10-S11-H35 -37°; C9-C10-P12-C13 72°; C4 on C7 equatorial; S11 on C10 axial; P12 on C10 equatorial, 0.045
4: C1-C2-C3-C4 -127°; C2-C3-C4-C5 -67°; C3-C4-C7-C8 -82°; C9-C10-S11-H35 52°; C9-C10-P12-C13 55°; C4 on C7 equatorial; S11 on C10 axial; P12 on C10 equatorial, 0.064
5: C1-C2-C3-C4 -116°; C2-C3-C4-C5 59°; C3-C4-C7-C8 -50°; C9-C10-S11-H35 80°; C9-C10-P12-C13 57°; C4 on C7 equatorial; S11 on C10 axial; P12 on C10 equatorial, 0.071